**Tautomeric equilibria (calculated, isolated molecules, 298.15 K, ±0.016 to 0.04 eV)**

tautomer A	tautomer B	ΔH (A to B) (eV)	ΔG (A to B) (eV)
CCOc1nc(C(=O)N=c2[nH]nno2)n[nH]1	CCOc1nnc(C(=O)Nc2nnno2)[nH]1	-0.265	-0.301
CCOC1=NC(C(O)=Nc2nnno2)N=N1	CCOc1nnc(C(=O)Nc2nnno2)[nH]1	-1.248	-1.287
CCOc1nc(C(=O)Nc2nnno2)n[nH]1	CCOc1nnc(C(=O)Nc2nnno2)[nH]1	0.108	0.115
CCOc1n[nH]c(C(O)=Nc2nnno2)n1	CCOc1nnc(C(=O)Nc2nnno2)[nH]1	-0.135	-0.184
OC(C=S)SCCF	O=C(CS)SCCF	-0.844	-0.877
OC(=CS)SCCF	O=C(CS)SCCF	-0.629	-0.641
C=C(O)c1cccc(Nc2ccccc2P(C)C)c1	CC(=O)c1cccc(Nc2ccccc2P(C)C)c1	-0.547	-0.562
O=[N+]([O-])c1ccc(C=CC(O)C=C(O)O)cc1	O=C(O)CC(O)C=Cc1ccc([N+](=O)[O-])cc1	-1.019	-1.015
C=CC1C(=N)C(=CCCc2cnc3ccccc3n2)SC1=C(C)O	C=Cc1c(C(C)=O)sc(CCCc2cnc3ccccc3n2)c1N	-1.356	-1.311
C=Cc1c(C(=C)O)sc(CCC=C2C=Nc3ccccc3N2)c1N	C=Cc1c(C(C)=O)sc(CCCc2cnc3ccccc3n2)c1N	-1.150	-1.157
C=CC1C(=N)C(=CCC=C2C=Nc3ccccc3N2)SC1C(=C)O	C=Cc1c(C(C)=O)sc(CCCc2cnc3ccccc3n2)c1N	-1.966	-1.959
C=Cc1c(N)c(=CCCc2cnc3ccccc3n2)sc1=C(C)O	C=Cc1c(C(C)=O)sc(CCCc2cnc3ccccc3n2)c1N	-1.046	-0.999
N#CC(Br)N=C(O)c1ccccc1	N#CC(Br)NC(=O)c1ccccc1	-0.517	-0.528
C=C(O)OC1CC1Br	CC(=O)OC1CC1Br	-1.139	-1.172
OC1=NC(c2ccccc2)C1c1ccncc1	O=C1NC(c2ccccc2)C1c1ccncc1	-0.673	-0.669
O=C1NC(c2ccccc2)C1=C1C=CNC=C1	O=C1NC(c2ccccc2)C1c1ccncc1	-0.629	-0.611
OC1=NC(c2ccccc2)C1=C1C=CNC=C1	O=C1NC(c2ccccc2)C1c1ccncc1	-1.338	-1.317
OC1=C(c2ccncc2)C(c2ccccc2)N1	O=C1NC(c2ccccc2)C1c1ccncc1	-1.064	-1.053